Heats of reaction (calculated, isolated molecules, 298.15 K, from a machine-learned potential, ±0.5 kcal/mol)

| reaction | type | reaction enthalpy (kcal/mol) |
| --- | --- | --- |
| FC(F)PCS + ClCl (chlorine) -> FC(F)PC(S)Cl + Cl (hydrogen chloride) | chlorination of a saturated carbon | -26.3 |